# Conformers (computed, isolated molecules, atoms numbered as in the SMILES, hydrogens last, ±0.1 kcal/mol)

## C=C(C)C[C@H](CO)C(N)=O

| conformer | shape | relative energy (kcal/mol) |
| --- | --- | --- |
| 1 | C1-C2-C4-C5 -117°; C2-C4-C5-C6 -156°; C4-C5-C6-O7 175°; C5-C6-O7-H21 64°; C4-C5-C8-N9 -55°; hydrogen bond O7-H···O10 2.02 Å | 0.00 |
| 2 | C1-C2-C4-C5 -112°; C2-C4-C5-C6 -156°; C4-C5-C6-O7 -58°; C5-C6-O7-H21 -66°; C4-C5-C8-N9 -67°; hydrogen bond O7-H···O10 2.08 Å | 0.25 |
| 3 | C1-C2-C4-C5 109°; C2-C4-C5-C6 -64°; C4-C5-C6-O7 -56°; C5-C6-O7-H21 -56°; C4-C5-C8-N9 -89°; hydrogen bond O7-H···O10 1.99 Å | 0.60 |
| 4 | C1-C2-C4-C5 -11°; C2-C4-C5-C6 -74°; C4-C5-C6-O7 -56°; C5-C6-O7-H21 -58°; C4-C5-C8-N9 -84°; hydrogen bond O7-H···O10 1.99 Å | 1.37 |
| 5 | C1-C2-C4-C5 122°; C2-C4-C5-C6 -63°; C4-C5-C6-O7 164°; C5-C6-O7-H21 -179°; C4-C5-C8-N9 175°; hydrogen bond N9-H···O7 2.03 Å | 1.75 |

## N#CCCO/C=C\[SiH3]

| conformer | shape | relative energy (kcal/mol) |
| --- | --- | --- |
| 1 | C2-C3-C4-O5 -179°; C3-C4-O5-C6 -177°; C4-O5-C6-C7 -170° | 0.00 |
| 2 | C2-C3-C4-O5 -178°; C3-C4-O5-C6 -79°; C4-O5-C6-C7 157° | 0.01 |
| 3 | C2-C3-C4-O5 -71°; C3-C4-O5-C6 88°; C4-O5-C6-C7 -170° | 0.35 |
| 4 | C2-C3-C4-O5 70°; C3-C4-O5-C6 -91°; C4-O5-C6-C7 175° | 0.36 |

## C#CC[C@H]1CCC=C[C@H]1CCO

| conformer | shape | relative energy (kcal/mol) |
| --- | --- | --- |
| 1 | C2-C3-C4-C5 56°; C8-C9-C10-C11 -178°; C9-C10-C11-O12 58°; C10-C11-O12-H28 -179° | 0.00 |
| 2 | C2-C3-C4-C5 56°; C8-C9-C10-C11 -176°; C9-C10-C11-O12 174°; C10-C11-O12-H28 176° | 0.48 |
| 3 | C2-C3-C4-C5 -179°; C8-C9-C10-C11 -55°; C9-C10-C11-O12 -174°; C10-C11-O12-H28 -177° | 0.54 |
| 4 | C2-C3-C4-C5 55°; C8-C9-C10-C11 -178°; C9-C10-C11-O12 61°; C10-C11-O12-H28 -70° | 0.57 |
| 5 | C2-C3-C4-C5 56°; C8-C9-C10-C11 -75°; C9-C10-C11-O12 -62°; C10-C11-O12-H28 -66° | 0.58 |

## CCN1CC[C@H]2[C@H](C(=O)OC)CC[C@@]21[C@@](C)(c1cnsn1)N(C)C

| conformer | shape | relative energy (kcal/mol) |
| --- | --- | --- |
| 1 | C1-C2-N3-C4 -72°; C6-C7-C8-O9 -65°; C7-C8-O10-C11 -178°; C13-C14-C15-C16 34°; C14-C15-C17-C18 80° | 0.00 |
| 2 | C1-C2-N3-C4 -71°; C6-C7-C8-O9 -38°; C7-C8-O10-C11 178°; C13-C14-C15-C16 160°; C14-C15-C17-C18 -135° | 1.16 |
| 3 | C1-C2-N3-C4 -159°; C6-C7-C8-O9 -26°; C7-C8-O10-C11 177°; C13-C14-C15-C16 83°; C14-C15-C17-C18 66° | 1.60 |
| 4 | C1-C2-N3-C4 -159°; C6-C7-C8-O9 -63°; C7-C8-O10-C11 -178°; C13-C14-C15-C16 83°; C14-C15-C17-C18 67° | 1.68 |
| 5 | C1-C2-N3-C4 -72°; C6-C7-C8-O9 -53°; C7-C8-O10-C11 -180°; C13-C14-C15-C16 164°; C14-C15-C17-C18 22° | 2.37 |